# Enthalpies of homolysis, computed (isolated molecules, 298.15 K, from a machine-learned potential, ±2 kJ/mol)

## COC(=O)c1nccc(Cc2ccccc2)n1

bond,radicals formed,enthalpy of homolysis (kJ/mol)
C-O,[CH3] + [O]C(=O)c1nccc(Cc2ccccc2)n1,359
C-O,C[O] + O=[C]c1nccc(Cc2ccccc2)n1,413
C-C,CO[C]=O + [c]1nccc(Cc2ccccc2)n1,409
C-C,COC(=O)c1n[c]ccn1 + [CH2]c1ccccc1,369
C-C,[CH2]c1ccnc(C(=O)OC)n1 + [c]1ccccc1,391
C-H,[CH2]OC(=O)c1nccc(Cc2ccccc2)n1 + [H],414
C-H,COC(=O)c1n[c]cc(Cc2ccccc2)n1 + [H],448
C-H,COC(=O)c1nc[c]c(Cc2ccccc2)n1 + [H],478
C-H,COC(=O)c1nccc([CH]c2ccccc2)n1 + [H],354
C-H,COC(=O)c1nccc(Cc2[c]cccc2)n1 + [H],471
C-H,COC(=O)c1nccc(Cc2c[c]ccc2)n1 + [H],471
C-H,COC(=O)c1nccc(Cc2cc[c]cc2)n1 + [H],472

## COC(=O)c1nccc(Cl)n1

bond,radicals formed,enthalpy of homolysis (kJ/mol)
C-O,[CH3] + [O]C(=O)c1nccc(Cl)n1,364
C-O,C[O] + O=[C]c1nccc(Cl)n1,414
C-C,CO[C]=O + Clc1ccn[c]n1,409
C-Cl,COC(=O)c1n[c]ccn1 + [Cl],384
C-H,[CH2]OC(=O)c1nccc(Cl)n1 + [H],415
C-H,COC(=O)c1n[c]cc(Cl)n1 + [H],450
C-H,COC(=O)c1nc[c]c(Cl)n1 + [H],485

## COC(=O)c1nccc(NC(C)=O)n1

bond,radicals formed,enthalpy of homolysis (kJ/mol)
C-O,[CH3] + CC(=O)Nc1ccnc(C([O])=O)n1,361
C-O,C[O] + CC(=O)Nc1ccnc([C]=O)n1,414
C-C,CO[C]=O + CC(=O)Nc1ccn[c]n1,410
C-N,COC(=O)c1n[c]ccn1 + CC([NH])=O,471
C-N,COC(=O)c1nccc([NH])n1 + C[C]=O,386
C-C,COC(=O)c1nccc(N[C]=O)n1 + [CH3],375
C-H,[CH2]OC(=O)c1nccc(NC(C)=O)n1 + [H],414
C-H,COC(=O)c1n[c]cc(NC(C)=O)n1 + [H],451
C-H,COC(=O)c1nc[c]c(NC(C)=O)n1 + [H],483
N-H,COC(=O)c1nccc([N]C(C)=O)n1 + [H],449
C-H,[CH2]C(=O)Nc1ccnc(C(=O)OC)n1 + [H],410

## COC(=O)c1nccc(OC)n1

bond,radicals formed,enthalpy of homolysis (kJ/mol)
C-O,[CH3] + COc1ccnc(C([O])=O)n1,361
C-O,C[O] + COc1ccnc([C]=O)n1,414
C-C,CO[C]=O + COc1ccn[c]n1,410
C-O,COC(=O)c1n[c]ccn1 + C[O],447
C-O,COC(=O)c1nccc([O])n1 + [CH3],346
C-H,[CH2]OC(=O)c1nccc(OC)n1 + [H],415
C-H,COC(=O)c1n[c]cc(OC)n1 + [H],452
C-H,COC(=O)c1nc[c]c(OC)n1 + [H],485
C-H,[CH2]Oc1ccnc(C(=O)OC)n1 + [H],415

## COC(=O)c1nccc(SC)n1

bond,radicals formed,enthalpy of homolysis (kJ/mol)
C-O,[CH3] + CSc1ccnc(C([O])=O)n1,361
C-O,C[O] + CSc1ccnc([C]=O)n1,414
C-C,CO[C]=O + CSc1ccn[c]n1,409
C-S,COC(=O)c1n[c]ccn1 + C[S],360
C-S,COC(=O)c1nccc([S])n1 + [CH3],329
C-H,[CH2]OC(=O)c1nccc(SC)n1 + [H],415
C-H,COC(=O)c1n[c]cc(SC)n1 + [H],450
C-H,COC(=O)c1nc[c]c(SC)n1 + [H],481
C-H,[CH2]Sc1ccnc(C(=O)OC)n1 + [H],399

## COC(=O)c1nccc([N+](=O)[O-])n1

bond,radicals formed,enthalpy of homolysis (kJ/mol)
C-O,[CH3] + [O]C(=O)c1nccc([N+](=O)[O-])n1,368
C-O,C[O] + O=[C]c1nccc([N+](=O)[O-])n1,416
C-C,CO[C]=O + O=[N+]([O-])c1ccn[c]n1,411
C-H,[CH2]OC(=O)c1nccc([N+](=O)[O-])n1 + [H],416
C-H,COC(=O)c1n[c]cc([N+](=O)[O-])n1 + [H],453
C-H,COC(=O)c1nc[c]c([N+](=O)[O-])n1 + [H],490
C-N,COC(=O)c1n[c]ccn1 + O=[N+][O-],263

## COc1ccnc(-c2ccccc2)n1

bond,radicals formed,enthalpy of homolysis (kJ/mol)
C-O,[CH3] + [O]c1ccnc(-c2ccccc2)n1,336
C-O,C[O] + [c]1ccnc(-c2ccccc2)n1,441
C-C,COc1ccn[c]n1 + [c]1ccccc1,491
C-H,[CH2]Oc1ccnc(-c2ccccc2)n1 + [H],415
C-H,COc1[c]cnc(-c2ccccc2)n1 + [H],486
C-H,COc1c[c]nc(-c2ccccc2)n1 + [H],449
C-H,COc1ccnc(-c2[c]cccc2)n1 + [H],475
C-H,COc1ccnc(-c2c[c]ccc2)n1 + [H],471
C-H,COc1ccnc(-c2cc[c]cc2)n1 + [H],472

## COc1ccnc(C=O)n1

bond,radicals formed,enthalpy of homolysis (kJ/mol)
C-O,[CH3] + [O]c1ccnc(C=O)n1,347
C-O,C[O] + O=Cc1n[c]ccn1,449
C-C,COc1ccn[c]n1 + [CH]=O,385
C-H,[CH2]Oc1ccnc(C=O)n1 + [H],416
C-H,COc1[c]cnc(C=O)n1 + [H],485
C-H,COc1c[c]nc(C=O)n1 + [H],455
C-H,COc1ccnc([C]=O)n1 + [H],386